Tautomeric equilibria, computed (isolated molecules, 298.15 K, from a machine-learned potential, ±0.6 kcal/mol)

tautomer A,tautomer B,ΔH (A to B) (kcal/mol),ΔG (A to B) (kcal/mol)
CC(C)(C)c1cccc(CC=C(N)O)c1,CC(C)(C)c1cccc(CCC(N)=O)c1,-24.1,-23.9
CC(C)(C)c1cccc(CCC(=N)O)c1,CC(C)(C)c1cccc(CCC(N)=O)c1,-13.0,-12.8
CC(C)(C)c1cccc(CC=CO)c1,CC(C)(C)c1cccc(CCC=O)c1,-8.6,-8.7
CC(C)CCc1cccc(C(=N)O)c1,CC(C)CCc1cccc(C(N)=O)c1,-11.4,-11.6
CC(C)CCC1=CC(=S)CC=C1,CC(C)CCc1cccc(S)c1,-23.2,-23.3
CC(C)CCC1=CC(=S)C=CC1,CC(C)CCc1cccc(S)c1,-20.1,-20.6
CC(C)CC=C1CC=CC(=S)C1,CC(C)CCc1cccc(S)c1,-27.8,-28.2
CC(C)CCC1=CC=CC(=S)C1,CC(C)CCc1cccc(S)c1,-23.4,-23.6
CC(C)c1cccc(CCC(=N)O)c1,CC(C)c1cccc(CCC(N)=O)c1,-12.1,-12.3
CC(C)c1cccc(CC=C(N)O)c1,CC(C)c1cccc(CCC(N)=O)c1,-24.0,-23.8
CC(C)c1cccc(CC=CO)c1,CC(C)c1cccc(CCC=O)c1,-9.0,-8.9
CC(C)c1cccc(CC=[N+]([O-])O)c1,CC(C)c1cccc(CC[N+](=O)[O-])c1,-12.1,-11.8
CCCCc1cccc(C(=N)O)c1,CCCCc1cccc(C(N)=O)c1,-11.3,-11.3